# Computed conformers (isolated molecules, atoms numbered as in the SMILES, hydrogens last, ±0.4 kJ/mol)

## c1cc(C[C@]23CCCS[C@H]2CNC3)c2cccnc2c1

conformer: shape, ΔE (kJ/mol)
- 1: C2-C3-C4-C5 -90°; C3-C4-C5-C6 -175°; C4 on C5 axial; C13 on C5 equatorial; C11 on C10 axial, 0.00
- 2: C2-C3-C4-C5 88°; C3-C4-C5-C6 -169°; C4 on C5 axial; C13 on C5 equatorial; C11 on C10 axial, 1.37
- 3: C2-C3-C4-C5 -71°; C3-C4-C5-C6 -50°; C4 on C5 axial; C13 on C5 equatorial; C11 on C10 axial, 5.00
- 4: C2-C3-C4-C5 -88°; C3-C4-C5-C6 -63°, 15.74
- 5: C2-C3-C4-C5 -90°; C3-C4-C5-C6 51°; C4 on C5 axial; C13 on C5 equatorial; C11 on C10 axial, 15.74

## C=C(OC)c1ccc(COC2CC2)cc1C

- 1: C1-C2-O3-C4 2°; C1-C2-C5-C6 52°; C7-C8-C9-O10 -40°; C8-C9-O10-C11 -69°; C9-O10-C11-C12 -150°, 0.00
- 2: C1-C2-O3-C4 -2°; C1-C2-C5-C6 -53°; C7-C8-C9-O10 -51°; C8-C9-O10-C11 -67°; C9-O10-C11-C12 -150°, 0.07
- 3: C1-C2-O3-C4 2°; C1-C2-C5-C6 54°; C7-C8-C9-O10 -61°; C8-C9-O10-C11 -74°; C9-O10-C11-C12 88°, 2.53
- 4: C1-C2-O3-C4 -3°; C1-C2-C5-C6 -53°; C7-C8-C9-O10 30°; C8-C9-O10-C11 -179°; C9-O10-C11-C12 -81°, 2.92
- 5: C1-C2-O3-C4 -3°; C1-C2-C5-C6 -53°; C7-C8-C9-O10 -26°; C8-C9-O10-C11 180°; C9-O10-C11-C12 82°, 3.15

## CS(=O)(=O)N1CCC(S)CC1

- 1: C1-S2-N5-C6 70°; C7-C8-S9-H20 62°; S2 on N5 equatorial; S9 on C8 equatorial, 0.00
- 2: C1-S2-N5-C6 -70°; C7-C8-S9-H20 -61°; S2 on N5 equatorial; S9 on C8 axial, 2.46
- 3: C1-S2-N5-C6 129°; C7-C8-S9-H20 63°; S2 on N5 axial; S9 on C8 equatorial, 4.37
- 4: C1-S2-N5-C6 -71°; C7-C8-S9-H20 62°; S2 on N5 equatorial; S9 on C8 axial, 4.70
- 5: C1-S2-N5-C6 -79°; C7-C8-S9-H20 63°; S2 on N5 axial; S9 on C8 equatorial, 7.15

## C[Si](C)(C)C/C(O)=C/OC(F)(F)F

- 1: C1-Si2-C5-C6 76°; Si2-C5-C6-O7 -64°; C5-C6-O7-H25 -179°; C6-C8-O9-C10 116°; C8-O9-C10-F11 178°, 0.00
- 2: C1-Si2-C5-C6 65°; Si2-C5-C6-O7 -72°; C5-C6-O7-H25 -179°; C6-C8-O9-C10 112°; C8-O9-C10-F11 58°, 0.43
- 3: C1-Si2-C5-C6 165°; Si2-C5-C6-O7 63°; C5-C6-O7-H25 -179°; C6-C8-O9-C10 123°; C8-O9-C10-F11 178°, 1.07
- 4: C1-Si2-C5-C6 -67°; Si2-C5-C6-O7 70°; C5-C6-O7-H25 2°; C6-C8-O9-C10 -109°; C8-O9-C10-F11 -59°, 17.87

## C[Si](C)(C)C/C(O)=C\OC(F)(F)F

- 1: C1-Si2-C5-C6 176°; Si2-C5-C6-O7 -78°; C5-C6-O7-H25 -180°; C6-C8-O9-C10 -141°; C8-O9-C10-F11 -61°, 0.00
- 2: C1-Si2-C5-C6 -178°; Si2-C5-C6-O7 82°; C5-C6-O7-H25 7°; C6-C8-O9-C10 -117°; C8-O9-C10-F11 63°, 1.32
- 3: C1-Si2-C5-C6 -60°; Si2-C5-C6-O7 -68°; C5-C6-O7-H25 11°; C6-C8-O9-C10 -127°; C8-O9-C10-F11 -58°, 2.08
- 4: C1-Si2-C5-C6 -178°; Si2-C5-C6-O7 85°; C5-C6-O7-H25 -178°; C6-C8-O9-C10 -179°; C8-O9-C10-F11 180°, 2.81

## O=CC/N=C/CCl

- 1: O1-C2-C3-N4 -149°; C2-C3-N4-C5 128°; N4-C5-C6-Cl7 -124°, 0.00
- 2: O1-C2-C3-N4 155°; C2-C3-N4-C5 -130°; N4-C5-C6-Cl7 -125°, 0.18
- 3: O1-C2-C3-N4 -18°; C2-C3-N4-C5 75°; N4-C5-C6-Cl7 -125°, 2.54

13
O=CC/N=C/CCl conformer 1, 0.00 kJ/mol
O 2.401 -1.401 -2.039
C 1.654 -0.498 -1.756
C 1.400 -0.050 -0.335
N 0.049 0.455 -0.208
C -0.660 -0.028 0.724
C -2.067 0.431 0.914
Cl -2.270 1.035 2.583
H 1.115 0.073 -2.530
H 1.645 -0.867 0.350
H 2.087 0.781 -0.146
H -0.287 -0.780 1.426
H -2.769 -0.389 0.792
H -2.297 1.237 0.226

13
O=CC/N=C/CCl conformer 2, 0.18 kJ/mol
O -0.544 2.123 -2.672
C 0.162 1.465 -1.951
C -0.045 1.375 -0.456
N 0.512 0.140 0.054
C -0.232 -0.562 0.800
C 0.271 -1.842 1.377
Cl -0.848 -3.165 0.946
H 1.022 0.895 -2.341
H 0.514 2.207 -0.019
H -1.106 1.518 -0.231
H -1.258 -0.276 1.053
H 0.301 -1.801 2.463
H 1.252 -2.077 0.978

13
O=CC/N=C/CCl conformer 3, 2.54 kJ/mol
O 1.290 1.631 1.069
C 0.194 2.054 0.811
C -0.856 1.290 0.030
N -0.300 0.198 -0.733
C 0.029 -0.832 -0.072
C 0.692 -1.976 -0.759
Cl -0.227 -3.477 -0.450
H -0.132 3.047 1.165
H -1.362 1.990 -0.635
H -1.597 0.957 0.769
H -0.148 -0.938 1.002
H 0.723 -1.805 -1.829
H 1.694 -2.138 -0.368